**Effects of one substituent (computed, gas phase, 298.15 K, from a machine-learned potential, ±2 kJ/mol)**

Bond dissociation enthalpy

substituent,molecule,product,bond dissociation enthalpy (kJ/mol)
cyclopropyl,NC(O)(C[SiH3])C1CC1,[NH]C(O)(C[SiH3])C1CC1 + [H],425
H,NC(O)C[SiH3],[NH]C(O)C[SiH3] + [H],425
chloro,NC(O)(Cl)C[SiH3],[NH]C(O)(Cl)C[SiH3] + [H],429
4-methoxyphenyl,COc1ccc(C(N)(O)C[SiH3])cc1,COc1ccc(C([NH])(O)C[SiH3])cc1 + [H],429
carbamoyl,NC(=O)C(N)(O)C[SiH3],[NH]C(O)(C[SiH3])C(N)=O + [H],430
trifluoromethoxy,NC(O)(C[SiH3])OC(F)(F)F,[NH]C(O)(C[SiH3])OC(F)(F)F + [H],439

substituent,molecule,product,bond dissociation enthalpy (kJ/mol)
H,CC(=O)NCSC(C)=O,CC(=O)N[CH]SC(C)=O + [H],385
dihydroxyboryl,CC(=O)NCSC(=O)CB(O)O,CC(=O)N[CH]SC(=O)CB(O)O + [H],385
oxiranyl,CC(=O)NCSC(=O)CC1CO1,CC(=O)N[CH]SC(=O)CC1CO1 + [H],386
4-chlorophenyl,CC(=O)NCSC(=O)Cc1ccc(Cl)cc1,CC(=O)N[CH]SC(=O)Cc1ccc(Cl)cc1 + [H],386
nitro,CC(=O)NCSC(=O)C[N+](=O)[O-],CC(=O)N[CH]SC(=O)C[N+](=O)[O-] + [H],390
acetoxy,CC(=O)NCSC(=O)COC(C)=O,CC(=O)N[CH]SC(=O)COC(C)=O + [H],399

Deprotonation enthalpy

substituent,molecule,product,deprotonation enthalpy (kJ/mol)
nitro,NCC(=O)Nc1cccc([N+](=O)[O-])c1,NCC(=O)[N-]c1cccc([N+](=O)[O-])c1,1410
methylsulfonyl,CS(=O)(=O)c1cccc(NC(=O)CN)c1,CS(=O)(=O)c1cccc([N-]C(=O)CN)c1,1413
formyl,NCC(=O)Nc1cccc(C=O)c1,NCC(=O)[N-]c1cccc(C=O)c1,1424
acetyl,CC(=O)c1cccc(NC(=O)CN)c1,CC(=O)c1cccc([N-]C(=O)CN)c1,1428
bromo,NCC(=O)Nc1cccc(Br)c1,NCC(=O)[N-]c1cccc(Br)c1,1430
chloro,NCC(=O)Nc1cccc(Cl)c1,NCC(=O)[N-]c1cccc(Cl)c1,1432
ethynyl,C#Cc1cccc(NC(=O)CN)c1,C#Cc1cccc([N-]C(=O)CN)c1,1438
mercapto,NCC(=O)Nc1cccc(S)c1,NCC(=O)[N-]c1cccc(S)c1,1439
hydroxy,NCC(=O)Nc1cccc(O)c1,NCC(=O)[N-]c1cccc(O)c1,1445
methylthio,CSc1cccc(NC(=O)CN)c1,CSc1cccc([N-]C(=O)CN)c1,1446
vinyl,C=Cc1cccc(NC(=O)CN)c1,C=Cc1cccc([N-]C(=O)CN)c1,1447
methyl,Cc1cccc(NC(=O)CN)c1,Cc1cccc([N-]C(=O)CN)c1,1455